Bond lengths and angles (calculated, isolated molecules, atoms numbered as in the SMILES, hydrogens last):

**COC(=O)[C@H](C=O)/C=C/[Si](C)(C)C**

| bond | length (Å) |
| --- | --- |
| C1-O2 | 1.433 |
| O2-C3 | 1.337 |
| C3=O4 | 1.202 |
| C3-C5 | 1.511 |
| C5-C6 | 1.526 |
| C6=O7 | 1.202 |
| C5-C8 | 1.503 |
| C8=C9 | 1.339 |
| C9-Si10 | 1.867 |
| Si10-C11 | 1.868 |
| Si10-C12 | 1.865 |
| Si10-C13 | 1.868 |
| C1-H14 | 1.087 |
| C1-H15 | 1.086 |
| C1-H16 | 1.084 |
| C5-H17 | 1.092 |
| C6-H18 | 1.103 |
| C8-H19 | 1.084 |
| C9-H20 | 1.090 |
| C11-H21 | 1.091 |
| C11-H22 | 1.091 |
| C11-H23 | 1.091 |
| C12-H24 | 1.091 |
| C12-H25 | 1.091 |
| C12-H26 | 1.091 |
| C13-H27 | 1.091 |
| C13-H28 | 1.091 |
| C13-H29 | 1.090 |

| angle | value (degrees) |
| --- | --- |
| C1-O2-C3 | 114.3 |
| O2-C3-O4 | 124.4 |
| O2-C3-C5 | 110.6 |
| O4-C3-C5 | 125.0 |
| C3-C5-C6 | 109.0 |
| C3-C5-C8 | 112.8 |
| C6-C5-C8 | 108.1 |
| C5-C6-O7 | 124.6 |
| C5-C8-C9 | 124.2 |
| C8-C9-Si10 | 123.6 |
| C9-Si10-C11 | 108.9 |
| C9-Si10-C12 | 109.1 |
| C9-Si10-C13 | 108.9 |
| C11-Si10-C12 | 110.2 |

**COC(=O)[C@H](C=O)/C=C\[Si](C)(C)C**

| bond | length (Å) |
| --- | --- |
| C1-O2 | 1.435 |
| O2-C3 | 1.336 |
| C3=O4 | 1.205 |
| C3-C5 | 1.511 |
| C5-C6 | 1.521 |
| C6=O7 | 1.204 |
| C5-C8 | 1.511 |
| C8=C9 | 1.339 |
| C9-Si10 | 1.879 |
| Si10-C11 | 1.870 |
| Si10-C12 | 1.867 |
| Si10-C13 | 1.866 |
| C1-H14 | 1.086 |
| C1-H15 | 1.086 |
| C1-H16 | 1.083 |
| C5-H17 | 1.086 |
| C6-H18 | 1.102 |
| C8-H19 | 1.086 |
| C9-H20 | 1.088 |
| C11-H21 | 1.090 |
| C11-H22 | 1.091 |
| C11-H23 | 1.092 |
| C12-H24 | 1.091 |
| C12-H25 | 1.091 |
| C12-H26 | 1.091 |
| C13-H27 | 1.090 |
| C13-H28 | 1.092 |
| C13-H29 | 1.091 |

| angle | value (degrees) |
| --- | --- |
| C1-O2-C3 | 114.4 |
| O2-C3-O4 | 124.4 |
| O2-C3-C5 | 111.7 |
| O4-C3-C5 | 123.9 |
| C3-C5-C6 | 109.0 |
| C3-C5-C8 | 108.6 |
| C6-C5-C8 | 108.4 |
| C5-C6-O7 | 122.7 |
| C5-C8-C9 | 124.5 |
| C8-C9-Si10 | 128.1 |
| C9-Si10-C11 | 110.1 |
| C9-Si10-C12 | 106.6 |
| C9-Si10-C13 | 110.4 |
| C11-Si10-C12 | 109.1 |

**COC(=O)[C@H](C=O)/C=C/c1ccc(C#N)cc1**

| bond | length (Å) |
| --- | --- |
| C1-O2 | 1.435 |
| O2-C3 | 1.335 |
| C3=O4 | 1.202 |
| C3-C5 | 1.513 |
| C5-C6 | 1.528 |
| C6=O7 | 1.202 |
| C5-C8 | 1.498 |
| C8=C9 | 1.338 |
| C9-C10 | 1.467 |
| C10:C11 | 1.398 |
| C11:C12 | 1.387 |
| C12:C13 | 1.394 |
| C13-C14 | 1.434 |
| C14#N15 | 1.158 |
| C13:C16 | 1.398 |
| C16:C17 | 1.383 |
| C17:C10 | 1.400 |
| C1-H18 | 1.086 |
| C1-H19 | 1.083 |
| C1-H20 | 1.086 |
| C5-H21 | 1.092 |
| C6-H22 | 1.103 |
| C8-H23 | 1.083 |
| C9-H24 | 1.086 |
| C11-H25 | 1.082 |
| C12-H26 | 1.080 |
| C16-H27 | 1.080 |
| C17-H28 | 1.080 |

| angle | value (degrees) |
| --- | --- |
| C1-O2-C3 | 114.4 |
| O2-C3-O4 | 124.7 |
| O2-C3-C5 | 110.6 |
| O4-C3-C5 | 124.6 |
| C3-C5-C6 | 108.8 |
| C3-C5-C8 | 112.2 |
| C6-C5-C8 | 108.8 |
| C5-C6-O7 | 124.3 |
| C5-C8-C9 | 123.0 |
| C8-C9-C10 | 125.9 |
| C9-C10-C11 | 118.7 |
| C9-C10-C17 | 122.7 |
| C11-C10-C17 | 118.5 |
| C10-C11-C12 | 121.2 |

**COC(=O)[C@H](C=O)/C=C\c1ccccc1**

| bond | length (Å) |
| --- | --- |
| C1-O2 | 1.435 |
| O2-C3 | 1.335 |
| C3=O4 | 1.206 |
| C3-C5 | 1.512 |
| C5-C6 | 1.523 |
| C6=O7 | 1.205 |
| C5-C8 | 1.508 |
| C8=C9 | 1.340 |
| C9-C10 | 1.471 |
| C10:C11 | 1.399 |
| C11:C12 | 1.391 |
| C12:C13 | 1.390 |
| C13:C14 | 1.392 |
| C14:C15 | 1.388 |
| C15:C10 | 1.400 |
| C1-H16 | 1.086 |
| C1-H17 | 1.086 |
| C1-H18 | 1.083 |
| C5-H19 | 1.086 |
| C6-H20 | 1.102 |
| C8-H21 | 1.083 |
| C9-H22 | 1.084 |
| C11-H23 | 1.081 |
| C12-H24 | 1.081 |
| C13-H25 | 1.081 |
| C14-H26 | 1.081 |
| C15-H27 | 1.082 |

| angle | value (degrees) |
| --- | --- |
| C1-O2-C3 | 114.4 |
| O2-C3-O4 | 124.4 |
| O2-C3-C5 | 111.9 |
| O4-C3-C5 | 123.7 |
| C3-C5-C6 | 108.3 |
| C3-C5-C8 | 108.5 |
| C6-C5-C8 | 108.2 |
| C5-C6-O7 | 123.1 |
| C5-C8-C9 | 126.1 |
| C8-C9-C10 | 128.4 |
| C9-C10-C11 | 123.1 |
| C9-C10-C15 | 118.3 |
| C11-C10-C15 | 118.6 |
| C10-C11-C12 | 120.3 |